**Reaction thermochemistry, computed (gas phase, 298.15 K, machine-learned potential, ±0.5 kcal/mol)**

reaction                                                                        reaction enthalpy (kcal/mol)  ΔG (kcal/mol)  log10 K
C=CNC(O)C=C + hydrogen bromide, Br → C=CNC(O)C(C)Br                             -20.2                         -9.3           6.8
C=CNC(O)C=C + water, O → C=CNC(O)C(C)O                                          -14.4                         -2.7           2.0
C=CNC(O)C=C + hydrogen, [H][H] → C=CC(O)NCC                                     -24.4                         -16.6          12.2
C=CNC(O)C=C + hydrogen, [H][H] → C=CNC(O)CC                                     -31.9                         -23.3          17.1
CC#CC=CCl + chlorine, ClCl → ClC=CC#CCCl + hydrogen chloride, Cl                -23.6                         -22.8          16.7
CC#CC=CCl + bromine, BrBr → CC#CC(Br)C(Cl)Br                                    -19.0                         -7.7           5.6
CC#CC=CCl + hydrogen chloride, Cl → CC#CCC(Cl)Cl                                -10.0                         0.6            -0.5
CC#CC=CCl + methane, C → C#CC=CCl + ethane, CC                                  7.7                           8.0            -5.9
NC1CC(=O)N(F)C1 + chlorine, ClCl → NC1CN(F)C(=O)C1Cl + hydrogen chloride, Cl    -26.2                         -25.6          18.8
NC1CC(=O)N(F)C1 + chlorine, ClCl → NC1(Cl)CC(=O)N(F)C1 + hydrogen chloride, Cl  -32.7                         -32.0          23.5